Computed reaction energies (gas phase, 298.15 K, ±3 kJ/mol)

{"reaction": "FCOc1ccccc1 + chlorine, ClCl → FC(Cl)Oc1ccccc1 + hydrogen chloride, Cl", "type": "chlorination of a saturated carbon", "delta_h_kj_per_mol": -121}
{"reaction": "FCOc1ccccc1 + nitric acid, O[N+](=O)[O-] → O=[N+]([O-])c1ccccc1OCF + water, O", "type": "nitration of the aromatic ring with nitric acid", "delta_h_kj_per_mol": -104}
{"reaction": "FCOc1ccccc1 + chlorine, ClCl → FCOc1ccc(Cl)cc1 + hydrogen chloride, Cl", "type": "chlorination of the aromatic ring", "delta_h_kj_per_mol": -121}
{"reaction": "FCOc1ccccc1 + chlorine, ClCl → FCOc1ccccc1Cl + hydrogen chloride, Cl", "type": "chlorination of the aromatic ring", "delta_h_kj_per_mol": -114}
{"reaction": "CC(C)CN + chlorine, ClCl → CC(C)(Cl)CN + hydrogen chloride, Cl", "type": "chlorination of a saturated carbon", "delta_h_kj_per_mol": -145}
{"reaction": "CC(C)CN + chlorine, ClCl → CC(C)C(N)Cl + hydrogen chloride, Cl", "type": "chlorination of a saturated carbon", "delta_h_kj_per_mol": -152}
{"reaction": "CC(C)CN + methane, C → isobutane, CC(C)C + methylamine, CN", "type": "exchange of groups with methane", "delta_h_kj_per_mol": 18}